Distorted molecules: calculated positions (Å) and forces (eV/Å, ±0.009); atoms in the order of the SMILES, hydrogens last

CO/C=C/[C@@H]1C[C@H]1CF:

Energy above the relaxed shape: 0.263 eV

C1: at (2.953, -1.212, 1.488); force (-0.033, -0.012, -0.001)
O2: at (3.004, -0.461, 0.291); force (-0.007, 0.018, -0.033)
C3: at (1.811, -0.210, -0.297); force (0.022, -0.019, 0.033)
C4: at (0.598, -0.586, 0.119); force (-0.074, -0.066, 0.085)
C5: at (-0.636, -0.230, -0.621); force (0.341, 0.932, -0.118)
C6: at (-0.673, 1.103, -1.400); force (-5.081, -3.951, -0.278)
C7: at (-1.513, 0.887, -0.119); force (0.829, 0.200, -0.406)
C8: at (-2.992, 0.741, -0.207); force (0.006, 0.139, -0.196)
F9: at (-3.473, -0.021, 0.854); force (0.081, 0.001, -0.016)
H10: at (3.979, -1.321, 1.822); force (0.019, 0.002, 0.013)
H11: at (2.368, -0.690, 2.247); force (0.004, -0.007, 0.006)
H12: at (2.515, -2.196, 1.311); force (0.001, 0.000, 0.002)
H13: at (1.948, 0.365, -1.202); force (0.006, 0.008, -0.011)
H14: at (0.474, -1.176, 1.016); force (0.027, -0.021, 0.029)
H15: at (-1.185, -1.068, -1.036); force (0.042, 0.120, -0.181)
H16: at (-1.293, 1.033, -2.328); force (0.899, 0.341, 0.809)
H17: at (0.099, 1.727, -1.385); force (2.977, 2.388, 0.127)
H18: at (-1.144, 1.432, 0.738); force (-0.038, -0.072, 0.129)
H19: at (-3.498, 1.705, -0.163); force (-0.014, -0.005, 0.008)
H20: at (-3.274, 0.230, -1.129); force (-0.006, 0.004, 0.002)

C#C/C=C\CSC:

Energy above the relaxed shape: 0.837 eV

C1: at (2.376, -0.781, -1.130); force (0.479, 0.255, -0.152)
C2: at (1.464, -1.147, -0.442); force (-0.218, -0.135, 0.048)
C3: at (0.379, -1.601, 0.298); force (-3.690, 1.699, 3.180)
C4: at (-0.442, -0.745, 1.159); force (3.982, -5.311, -4.089)
C5: at (-0.157, 0.612, 1.322); force (1.037, 2.148, 2.438)
S6: at (-1.444, 1.565, 0.665); force (-2.299, 1.814, -0.240)
C7: at (-1.262, 1.218, -1.078); force (-0.394, 0.997, -0.361)
H8: at (3.224, -0.425, -1.632); force (0.433, 0.152, -0.384)
H9: at (0.063, -2.643, 0.255); force (0.305, 0.225, -0.170)
H10: at (-1.227, -1.227, 1.652); force (-1.139, -0.387, 0.711)
H11: at (-0.204, 0.795, 2.459); force (0.461, 0.329, -1.636)
H12: at (0.758, 0.973, 0.840); force (0.195, -0.452, 0.575)
H13: at (-0.298, 1.598, -1.382); force (0.293, -0.124, -0.305)
H14: at (-1.339, 0.164, -1.213); force (0.016, -0.725, -0.429)
H15: at (-2.041, 1.751, -1.680); force (0.538, -0.486, 0.814)